## Computed reaction enthalpies from bond strengths (isolated molecules, 298.15 K, bond dissociation enthalpies in kJ/mol, from a machine-learned potential, ±2 kJ/mol)

N#Cc1ccc(O)s1 + O -> OO + N#Cc1cccs1: ΔH 259.5 kJ/mol
  broken: O-C in N#Cc1ccc(O)s1 466.7, O-H in O 496.4
  formed: O-O in OO 209.5, C-H in N#Cc1cccs1 494.1

NC(=O)c1ccc(F)s1 + [H][H] -> F + NC(=O)c1cccs1: ΔH -107.0 kJ/mol
  broken: F-C in NC(=O)c1ccc(F)s1 519.7, H-H in [H][H] 435.4
  formed: F-H in F 570.3, C-H in NC(=O)c1cccs1 491.8

NCc1ccc(Br)s1 + S -> Sc1ccc(Br)s1 + CN: ΔH 28.4 kJ/mol
  broken: C-C in NCc1ccc(Br)s1 420.0, S-H in S 380.5
  formed: C-S in Sc1ccc(Br)s1 384.3, C-H in CN 387.8

Nc1ccc(C2CC2)s1 + ClCl -> Nc1cc(Cl)c(C2CC2)s1 + Cl: ΔH -120.5 kJ/mol
  broken: C-H in Nc1ccc(C2CC2)s1 480.8, Cl-Cl in ClCl 242.0
  formed: C-Cl in Nc1cc(Cl)c(C2CC2)s1 412.2, H-Cl in Cl 431.1

Nc1ccc(S)s1 + Cl -> NCl + Sc1cccs1: ΔH 123.5 kJ/mol
  broken: N-C in Nc1ccc(S)s1 437.9, Cl-H in Cl 431.1
  formed: N-Cl in NCl 256.4, C-H in Sc1cccs1 489.1

O=C(O)c1ccc(O)s1 + C -> CC(=O)c1ccc(O)s1 + O: ΔH 36.7 kJ/mol
  broken: C-O in O=C(O)c1ccc(O)s1 449.3, C-H in C 438.0
  formed: C-C in CC(=O)c1ccc(O)s1 354.2, O-H in O 496.4